Bond lengths and angles, calculated (gas phase, atoms numbered as in the SMILES, hydrogens last):

Nc1cccc(/C=C\CO)c1:

bond: length (Å)
N1-C2: 1.397
C2:C3: 1.397
C3:C4: 1.387
C4:C5: 1.390
C5:C6: 1.397
C6-C7: 1.471
C7=C8: 1.340
C8-C9: 1.497
C9-O10: 1.423
C6:C11: 1.397
C11:C2: 1.393
N1-H12: 1.006
N1-H13: 1.006
C3-H14: 1.082
C4-H15: 1.081
C5-H16: 1.080
C7-H17: 1.085
C8-H18: 1.084
C9-H19: 1.091
C9-H20: 1.090
O10-H21: 0.959
C11-H22: 1.084

angle: value (degrees)
N1-C2-C3: 120.5
N1-C2-C11: 120.5
C3-C2-C11: 118.9
C2-C3-C4: 120.0
C3-C4-C5: 120.9
C4-C5-C6: 119.7
C5-C6-C7: 122.5
C5-C6-C11: 119.0
C7-C6-C11: 118.5
C6-C7-C8: 127.2
C7-C8-C9: 127.5
C8-C9-O10: 110.9
C6-C11-C2: 121.4

O=S(=O)(c1ccn[nH]1)[C@@H]1CCCOC1:

bond: length (Å)
O1=S2: 1.437
S2=O3: 1.429
S2-C4: 1.746
C4:C5: 1.380
C5:C6: 1.406
C6:N7: 1.334
N7:N8: 1.333
S2-C9: 1.779
C9-C10: 1.524
C10-C11: 1.527
C11-C12: 1.518
C12-O13: 1.419
O13-C14: 1.410
N8:C4: 1.353
C14-C9: 1.528
C5-H15: 1.075
C6-H16: 1.076
N8-H17: 1.006
C9-H18: 1.095
C10-H19: 1.094
C10-H20: 1.088
C11-H21: 1.091
C11-H22: 1.091
C12-H23: 1.098
C12-H24: 1.087
C14-H25: 1.098
C14-H26: 1.087

angle: value (degrees)
O1-S2-O3: 121.4
O1-S2-C4: 105.2
O1-S2-C9: 107.5
O3-S2-C4: 108.4
O3-S2-C9: 108.0
C4-S2-C9: 105.3
S2-C4-C5: 133.3
S2-C4-N8: 119.8
C5-C4-N8: 106.9
C4-C5-C6: 103.9
C5-C6-N7: 111.9
C6-N7-N8: 104.6
N7-N8-C4: 112.7
S2-C9-C10: 112.8

C=C(N)CO/C=C/C(F)(F)F:

bond: length (Å)
C1=C2: 1.337
C2-N3: 1.393
C2-C4: 1.494
C4-O5: 1.431
O5-C6: 1.341
C6=C7: 1.335
C7-C8: 1.483
C8-F9: 1.342
C8-F10: 1.338
C8-F11: 1.342
C1-H12: 1.078
C1-H13: 1.081
N3-H14: 1.008
N3-H15: 1.007
C4-H16: 1.094
C4-H17: 1.090
C6-H18: 1.080
C7-H19: 1.078

angle: value (degrees)
C1-C2-N3: 125.1
C1-C2-C4: 121.1
N3-C2-C4: 113.5
C2-C4-O5: 107.9
C4-O5-C6: 116.2
O5-C6-C7: 127.0
C6-C7-C8: 120.8
C7-C8-F9: 111.6
C7-C8-F10: 113.0
C7-C8-F11: 111.5
F9-C8-F10: 107.0
F9-C8-F11: 106.2
F10-C8-F11: 107.1

CC(=O)[C@@H]1CCC[C@@H]([Si](C)(C)C)[C@@H]2Cc3cnccc3[C@@H]2C1:

bond: length (Å)
C1-C2: 1.507
C2=O3: 1.212
C2-C4: 1.522
C4-C5: 1.527
C5-C6: 1.534
C6-C7: 1.532
C7-C8: 1.538
C8-Si9: 1.905
Si9-C10: 1.873
Si9-C11: 1.872
Si9-C12: 1.874
C8-C13: 1.533
C13-C14: 1.547
C14-C15: 1.501
C15:C16: 1.387
C16:N17: 1.338
N17:C18: 1.337
C18:C19: 1.393
C19:C20: 1.386
C20-C21: 1.507
C21-C22: 1.543
C22-C4: 1.537
C21-C13: 1.564
C20:C15: 1.388
C1-H23: 1.085
C1-H24: 1.090
C1-H25: 1.091
C4-H26: 1.096
C5-H27: 1.092
C5-H28: 1.091
C6-H29: 1.091
C6-H30: 1.090
C7-H31: 1.092
C7-H32: 1.096
C8-H33: 1.098
C10-H34: 1.090
C10-H35: 1.092
C10-H36: 1.092
C11-H37: 1.091
C11-H38: 1.091
C11-H39: 1.091
C12-H40: 1.088
C12-H41: 1.092
C12-H42: 1.092
C13-H43: 1.097
C14-H44: 1.089
C14-H45: 1.094
C16-H46: 1.083
C18-H47: 1.083
C19-H48: 1.082
C21-H49: 1.089
C22-H50: 1.093
C22-H51: 1.093

angle: value (degrees)
C1-C2-O3: 121.8
C1-C2-C4: 116.8
O3-C2-C4: 121.3
C2-C4-C5: 110.1
C2-C4-C22: 106.1
C5-C4-C22: 116.6
C4-C5-C6: 115.0
C5-C6-C7: 114.2
C6-C7-C8: 118.2
C7-C8-Si9: 107.6
C7-C8-C13: 113.5
Si9-C8-C13: 113.2
C8-Si9-C10: 109.2
C8-Si9-C11: 109.8